Bond strengths of C#CC1NCCC1F (calculated, gas phase, 298.15 K, from a machine-learned potential, ±1.9 kJ/mol)

bond	radicals formed	bond dissociation enthalpy (kJ/mol)
C-C	[C]#C + FC1[CH]NCC1	472
C-F	C#CC1[CH]CCN1 + [F]	474
C-H	[C]#CC1NCCC1F + [H]	555
C-H	C#C[C]1NCCC1F + [H]	328
N-H	C#CC1[N]CCC1F + [H]	395
C-H	C#CC1N[CH]CC1F + [H]	392
C-H	C#CC1NC[CH]C1F + [H]	414
C-H	C#CC1NCC[C]1F + [H]	422